**Calculated conformers (gas phase, atoms numbered as in the SMILES, hydrogens last, machine-learned potential, ±0.4 kJ/mol)**

**CC(=O)[C@H]1CCO[C@@H]2[C@H]3S[C@H](Cl)S[C@H]3C[C@H](C(N)=O)[C@H]21**

| conformer | shape | energy above the lowest (kJ/mol) |
| --- | --- | --- |
| 1 | C1-C2-C4-C5 61°; C15-C16-C17-N18 129°; C16-C17-N18-H36 -178°; C2 on C4 axial; C9 on C8 equatorial; C16 on C20 equatorial; O7 on C8 equatorial; S10 on C9 equatorial; S13 on C14 axial; C17 on C16 equatorial; C4 on C20 equatorial | 0.0 |
| 2 | C1-C2-C4-C5 86°; C15-C16-C17-N18 -25°; C16-C17-N18-H36 176°; C2 on C4 axial; C9 on C8 equatorial; C16 on C20 equatorial; O7 on C8 equatorial; S10 on C9 equatorial; S13 on C14 axial; C17 on C16 equatorial; C4 on C20 equatorial | 6.4 |
| 3 | C1-C2-C4-C5 -19°; C15-C16-C17-N18 131°; C16-C17-N18-H36 22°; C2 on C4 axial; C9 on C8 equatorial; C16 on C20 equatorial; O7 on C8 equatorial; S10 on C9 equatorial; S13 on C14 axial; C17 on C16 equatorial; C4 on C20 equatorial; hydrogen bond N18-H···O3 2.05 Å | 7.1 |
| 4 | C1-C2-C4-C5 113°; C15-C16-C17-N18 86°; C16-C17-N18-H36 173° | 21.6 |

**CC(=O)[C@H]1CCS[C@H](N[C@@H]2CC[C@H](NC[C@H]3CCCCS3)CC2)O1**

| conformer | shape | energy above the lowest (kJ/mol) |
| --- | --- | --- |
| 1 | C1-C2-C4-C5 -137°; S7-C8-N9-C10 63°; C8-N9-C10-C11 -109°; C12-C13-N14-C15 -179°; C13-N14-C15-C16 -167° | 0.0 |
| 2 | C1-C2-C4-C5 -97°; S7-C8-N9-C10 172°; C8-N9-C10-C11 61°; C12-C13-N14-C15 171°; C13-N14-C15-C16 -170° | 6.6 |
| 3 | C1-C2-C4-C5 -160°; S7-C8-N9-C10 57°; C8-N9-C10-C11 179°; C12-C13-N14-C15 66°; C13-N14-C15-C16 -176° | 8.3 |
| 4 | C1-C2-C4-C5 -161°; S7-C8-N9-C10 56°; C8-N9-C10-C11 178°; C12-C13-N14-C15 59°; C13-N14-C15-C16 88° | 18.7 |
| 5 | C1-C2-C4-C5 52°; S7-C8-N9-C10 171°; C8-N9-C10-C11 -76°; C12-C13-N14-C15 -64°; C13-N14-C15-C16 -175° | 24.9 |

**CC(=O)[C@H]1CCS[C@H](N[C@@H]2CC[C@@H](NC[C@H]3CCCCS3)CC2)O1**

| conformer | shape | energy above the lowest (kJ/mol) |
| --- | --- | --- |
| 1 | C1-C2-C4-C5 -137°; S7-C8-N9-C10 64°; C8-N9-C10-C11 -110°; C12-C13-N14-C15 -65°; C13-N14-C15-C16 -52°; C2 on C4 equatorial; N9 on C8 axial; N9 on C10 equatorial; N14 on C13 equatorial; C15 on C16 equatorial | 0.0 |
| 2 | C1-C2-C4-C5 -117°; S7-C8-N9-C10 -178°; C8-N9-C10-C11 -67°; C12-C13-N14-C15 -176°; C13-N14-C15-C16 174° | 4.3 |
| 3 | C1-C2-C4-C5 -161°; S7-C8-N9-C10 53°; C8-N9-C10-C11 178°; C12-C13-N14-C15 -68°; C13-N14-C15-C16 107° | 14.7 |
| 4 | C1-C2-C4-C5 -149°; S7-C8-N9-C10 161°; C8-N9-C10-C11 -164°; C12-C13-N14-C15 53°; C13-N14-C15-C16 169° | 14.9 |
| 5 | C1-C2-C4-C5 -142°; S7-C8-N9-C10 166°; C8-N9-C10-C11 -69°; C12-C13-N14-C15 -69°; C13-N14-C15-C16 172° | 16.0 |

**CC(=O)[C@H]1CCS[C@H](P(C)C)S1**

| conformer | shape | energy above the lowest (kJ/mol) |
| --- | --- | --- |
| 1 | C1-C2-C4-C5 152°; S7-C8-P9-C10 57°; C2 on C4 axial; P9 on C8 equatorial | 0.0 |
| 2 | C1-C2-C4-C5 -179°; S7-C8-P9-C10 63°; C2 on C4 equatorial; P9 on C8 axial | 0.6 |
| 3 | C1-C2-C4-C5 175°; S7-C8-P9-C10 55°; C2 on C4 axial; P9 on C8 equatorial | 1.2 |
| 4 | C1-C2-C4-C5 179°; S7-C8-P9-C10 -78°; C2 on C4 axial; P9 on C8 equatorial | 2.4 |
| 5 | C1-C2-C4-C5 177°; S7-C8-P9-C10 168°; C2 on C4 axial; P9 on C8 equatorial | 3.2 |